Conformers (computed, isolated molecules, atoms numbered as in the SMILES, hydrogens last, ±0.1 kcal/mol)

FN1CCN(C2CC2)CC1

conformer	shape	energy above the lowest (kcal/mol)
1	C4-N5-C6-C7 84°; F1 on N2 equatorial; C6 on N5 equatorial	0.00
2	C4-N5-C6-C7 84°; F1 on N2 axial; C6 on N5 equatorial	0.86
3	C4-N5-C6-C7 -54°; F1 on N2 equatorial; C6 on N5 equatorial	4.26
4	C4-N5-C6-C7 -146°; F1 on N2 axial; C6 on N5 equatorial	5.14

FN1CCN(F)CC1

conformer	shape	energy above the lowest (kcal/mol)
1	F1 on N2 equatorial; F6 on N5 axial	0.00
2	F1 on N2 equatorial; F6 on N5 equatorial	0.25

FN1CCN(c2ccccc2)CC1

conformer	shape	energy above the lowest (kcal/mol)
1	C4-N5-C6-C7 -126°	0.00
2	C4-N5-C6-C7 -171°	0.85
3	C4-N5-C6-C7 -62°	2.89
4	C4-N5-C6-C7 18°	6.45

N#CN1CCN(C#N)CC1

conformer	shape	energy above the lowest (kcal/mol)
1	differs in other angles	0.00
2	differs in other angles	0.13
3	differs in other angles	0.15
4	differs in other angles	6.05

N#CN1CCN(C(=O)O)CC1

conformer	shape	energy above the lowest (kcal/mol)
1	C5-N6-C7-O8 6°; N6-C7-O9-H16 -179°	0.00
2	C5-N6-C7-O8 5°; N6-C7-O9-H16 -179°	0.22
3	C5-N6-C7-O8 179°; N6-C7-O9-H16 -179°	5.09

N#CN1CCN(Cl)CC1

conformer	shape	energy above the lowest (kcal/mol)
1	differs in other angles	0.00
2	differs in other angles	0.11
3	differs in other angles	7.27